Geometry of Br/C(=N/c1nn[nH]n1)c1nn[nH]n1, C3H2BrN9 (computed, isolated molecules, Å, at the energy minimum)

Rotational constants (GHz): 0.882, 0.457, 0.322

15
C3H2BrN9
N 0.116 2.142 -1.605
N 0.970 1.600 -2.459
N -1.514 1.103 -0.220
C -0.430 -0.560 1.219
Br -3.050 0.294 1.875
N -0.002 -0.089 -1.700
N 0.872 -0.185 1.185
C -1.522 0.321 0.769
H 0.907 -3.017 2.321
N 1.548 -1.196 1.655
H 1.605 2.148 -3.012
C -0.466 1.051 -1.132
N 0.918 0.287 -2.548
N 0.649 -2.120 1.945
N -0.601 -1.779 1.707